Distorted molecules, calculated positions (Å), relaxed positions (Å), forces (eV/Å, ±0.009) and work on the way back, half of force times distance (eV). Atoms in the order of the SMILES, hydrogens last

# C=C/C=C(\C(=O)NC(C)=O)c1ccc(N)cc1

C1: at (3.396, 2.058, 2.489); relaxed (3.363, 2.080, 2.455); force (-1.975, -0.491, -2.270); work (0.066)
C2: at (2.591, 1.811, 1.415); relaxed (2.605, 1.826, 1.379); force (1.586, 1.586, -1.626); work (0.052)
C3: at (1.416, 0.988, 1.475); relaxed (1.444, 0.961, 1.466); force (-0.100, -0.871, 0.557); work (0.008)
C4: at (0.584, 0.589, 0.475); relaxed (0.595, 0.602, 0.478); force (0.992, 0.992, 0.127); work (0.012)
C5: at (0.783, 1.127, -0.902); relaxed (0.766, 1.148, -0.908); force (-0.307, 1.660, -0.924); work (0.023)
O6: at (1.175, 2.271, -1.176); relaxed (1.199, 2.257, -1.148); force (-0.255, -1.705, 0.703); work (0.019)
N7: at (0.367, 0.247, -1.900); relaxed (0.405, 0.248, -1.898); force (1.135, 1.478, 0.051); work (0.022)
C8: at (0.477, 0.411, -3.271); relaxed (0.445, 0.387, -3.289); force (-2.304, -3.211, -1.620); work (0.090)
C9: at (0.967, 1.666, -3.846); relaxed (0.966, 1.665, -3.869); force (0.720, 0.602, -0.613); work (0.006)
O10: at (0.032, -0.540, -3.988); relaxed (0.056, -0.542, -3.962); force (1.456, 2.509, 1.869); work (0.039)
C11: at (-0.482, -0.357, 0.724); relaxed (-0.489, -0.370, 0.732); force (-1.503, -0.910, 0.543); work (0.013)
C12: at (-0.273, -1.515, 1.531); relaxed (-0.258, -1.530, 1.477); force (1.205, 1.600, -1.544); work (0.039)
C13: at (-1.255, -2.412, 1.709); relaxed (-1.277, -2.433, 1.742); force (-2.032, -2.702, 1.604); work (0.077)
C14: at (-2.604, -2.211, 1.243); relaxed (-2.568, -2.205, 1.262); force (2.831, 1.480, -0.170); work (0.054)
N15: at (-3.600, -3.035, 1.599); relaxed (-3.606, -3.082, 1.567); force (-1.967, -3.050, -0.354); work (0.083)
C16: at (-2.834, -1.066, 0.492); relaxed (-2.810, -1.050, 0.513); force (1.848, 0.313, 0.552); work (0.030)
C17: at (-1.796, -0.150, 0.255); relaxed (-1.785, -0.155, 0.253); force (0.449, -0.427, 0.029); work (0.004)
H18: at (4.223, 2.688, 2.378); relaxed (4.232, 2.717, 2.390); force (1.114, 0.668, 0.107); work (0.015)
H19: at (3.090, 1.670, 3.406); relaxed (3.123, 1.659, 3.423); force (-0.047, -0.507, 1.583); work (0.015)
H20: at (2.871, 2.301, 0.399); relaxed (2.844, 2.269, 0.424); force (-0.628, -1.027, 1.935); work (0.049)
H21: at (1.243, 0.517, 2.456); relaxed (1.255, 0.535, 2.447); force (-0.066, 0.347, -0.395); work (0.005)
H22: at (0.050, -0.630, -1.594); relaxed (0.037, -0.644, -1.600); force (-0.524, -1.266, 0.143); work (0.012)
H23: at (0.402, 2.534, -3.517); relaxed (0.371, 2.509, -3.530); force (-0.107, -0.139, 0.041); work (0.003)
H24: at (1.993, 1.857, -3.534); relaxed (1.982, 1.848, -3.529); force (-0.013, -0.003, 0.055); work (0.000)
H25: at (0.941, 1.565, -4.932); relaxed (0.929, 1.572, -4.949); force (-0.104, 0.017, 0.176); work (-0.001)
H26: at (0.748, -1.702, 1.836); relaxed (0.740, -1.737, 1.839); force (-0.101, -0.167, 0.287); work (0.004)
H27: at (-1.058, -3.349, 2.345); relaxed (-1.070, -3.327, 2.317); force (-0.293, 1.448, -1.074); work (0.033)
H28: at (-4.386, -3.055, 0.918); relaxed (-4.373, -3.069, 0.917); force (0.857, 0.102, 0.909); work (0.004)
H29: at (-3.298, -4.021, 1.776); relaxed (-3.315, -4.019, 1.785); force (-0.402, 1.400, -0.095); work (0.004)
H30: at (-3.791, -0.828, 0.156); relaxed (-3.806, -0.853, 0.141); force (-1.477, 0.235, -0.545); work (0.012)
H31: at (-2.020, 0.737, -0.321); relaxed (-2.000, 0.736, -0.326); force (0.013, 0.036, -0.042); work (0.000)

Sum of the work: 0.794 eV. Energy above the relaxed shape: 0.812 eV

# CCC(C)(C)CCl

C1: at (0.721, -1.753, -0.939); relaxed (0.693, -1.785, -0.976); force (-1.729, -0.406, -1.816); work (0.064)
C2: at (0.687, -0.239, -0.905); relaxed (0.715, -0.262, -0.935); force (1.240, -0.238, -0.623); work (0.029)
C3: at (-0.172, 0.393, 0.183); relaxed (-0.143, 0.390, 0.157); force (1.112, -0.764, -0.671); work (0.026)
C4: at (0.070, 1.876, 0.100); relaxed (0.050, 1.903, 0.096); force (-1.944, 1.251, 0.834); work (0.035)
C5: at (-1.623, 0.042, -0.064); relaxed (-1.624, 0.067, -0.048); force (-0.592, 0.510, 1.020); work (0.015)
C6: at (0.213, -0.160, 1.543); relaxed (0.215, -0.128, 1.546); force (-0.074, 2.303, 0.393); work (0.037)
Cl7: at (1.927, 0.115, 1.968); relaxed (1.936, 0.114, 1.980); force (0.126, -0.055, 0.008); work (0.001)
H8: at (-0.294, -2.176, -1.148); relaxed (-0.312, -2.176, -1.129); force (0.594, 0.317, 0.363); work (-0.002)
H9: at (1.073, -2.197, -0.047); relaxed (1.090, -2.214, -0.056); force (0.542, -0.385, 0.922); work (0.004)
H10: at (1.299, -2.125, -1.795); relaxed (1.315, -2.147, -1.793); force (0.209, 0.217, 0.358); work (0.000)
H11: at (1.740, 0.067, -0.795); relaxed (1.746, 0.073, -0.804); force (-0.365, 0.203, 0.204); work (-0.001)
H12: at (0.409, 0.157, -1.896); relaxed (0.379, 0.135, -1.896); force (-0.230, -0.142, 0.335); work (0.005)
H13: at (-0.540, 2.405, 0.894); relaxed (-0.530, 2.401, 0.874); force (0.658, -0.437, -0.680); work (0.011)
H14: at (-0.299, 2.275, -0.849); relaxed (-0.282, 2.284, -0.871); force (0.089, -0.143, 0.000); work (0.000)
H15: at (1.089, 2.183, 0.214); relaxed (1.097, 2.169, 0.227); force (0.621, -0.122, 0.122); work (0.004)
H16: at (-2.218, 0.610, 0.682); relaxed (-2.239, 0.596, 0.682); force (-0.016, -0.363, -0.465); work (0.003)
H17: at (-1.850, -1.026, 0.068); relaxed (-1.827, -0.999, 0.053); force (0.166, 0.365, -0.155); work (0.008)
H18: at (-1.906, 0.377, -1.055); relaxed (-1.943, 0.379, -1.043); force (-0.188, -0.077, -0.165); work (0.002)
H19: at (-0.359, 0.391, 2.302); relaxed (-0.364, 0.393, 2.305); force (0.113, -0.352, -0.096); work (-0.001)
H20: at (0.047, -1.183, 1.631); relaxed (0.030, -1.195, 1.631); force (-0.330, -1.682, 0.111); work (0.013)

Sum of the work: 0.253 eV. Energy above the relaxed shape: 0.251 eV

# CC#CC/N=C(\COC)OC

C1: at (-2.707, 2.503, 1.489); relaxed (-2.720, 2.437, 1.482); force (3.151, -5.818, 7.805); work (0.144)
C2: at (-1.524, 2.111, 0.850); relaxed (-1.516, 2.106, 0.726); force (7.757, -1.858, -6.787); work (0.456)
C3: at (-0.549, 1.813, -0.019); relaxed (-0.521, 1.833, 0.103); force (-9.412, 2.820, 8.646); work (0.424)
C4: at (0.673, 1.478, -0.507); relaxed (0.686, 1.492, -0.653); force (1.638, 1.268, -5.891); work (0.450)
N5: at (0.434, 0.268, -1.380); relaxed (0.526, 0.223, -1.357); force (1.389, 0.231, 0.907); work (0.069)
C6: at (0.997, -0.784, -0.957); relaxed (1.083, -0.812, -0.889); force (0.613, -1.487, 0.993); work (0.081)
C7: at (1.849, -1.075, 0.303); relaxed (1.918, -0.967, 0.370); force (2.634, 7.201, 1.135); work (0.518)
O8: at (1.169, -0.301, 1.609); relaxed (1.312, -0.415, 1.511); force (6.603, 0.040, -5.005); work (0.715)
C9: at (0.153, -1.052, 1.825); relaxed (0.116, -1.088, 1.853); force (-5.432, -1.904, 0.585); work (0.143)
O10: at (0.890, -1.972, -1.626); relaxed (0.983, -1.996, -1.526); force (4.325, 0.749, 6.825); work (0.533)
C11: at (0.247, -1.979, -2.707); relaxed (0.246, -1.975, -2.747); force (-5.137, -1.703, -6.860); work (0.136)
H12: at (-3.170, 1.437, 1.863); relaxed (-3.235, 1.533, 1.803); force (0.590, 2.467, -0.720); work (0.121)
H13: at (-2.487, 3.020, 2.492); relaxed (-2.470, 3.015, 2.370); force (-0.334, -0.463, -1.577); work (0.095)
H14: at (-3.370, 2.939, 0.991); relaxed (-3.410, 3.023, 0.878); force (-5.301, 3.848, -4.268); work (0.509)
H15: at (1.547, 1.461, 0.092); relaxed (1.541, 1.504, 0.026); force (0.385, -0.175, 0.887); work (-0.034)
H16: at (0.794, 2.424, -1.283); relaxed (0.852, 2.258, -1.411); force (0.479, -2.300, 1.284); work (0.123)
H17: at (2.991, -0.347, 0.234); relaxed (2.867, -0.446, 0.240); force (-3.458, -2.226, -0.044); work (0.324)
H18: at (2.197, -2.036, 0.562); relaxed (2.122, -2.032, 0.505); force (-0.479, -1.205, 0.167); work (0.011)
H19: at (-0.656, -0.967, 1.038); relaxed (-0.641, -0.972, 1.073); force (0.593, -0.349, 0.482); work (0.014)
H20: at (-0.248, -0.616, 2.689); relaxed (-0.249, -0.634, 2.769); force (-1.395, 0.203, 1.590); work (0.062)
H21: at (0.350, -2.088, 2.045); relaxed (0.304, -2.153, 2.021); force (0.194, -0.727, -0.041); work (0.020)
H22: at (0.631, -1.258, -3.476); relaxed (0.702, -1.285, -3.454); force (-0.465, -0.586, 0.466); work (-0.003)
H23: at (0.296, -3.078, -3.100); relaxed (0.278, -2.992, -3.122); force (-0.132, 2.016, 0.251); work (0.085)
H24: at (-0.861, -1.766, -2.488); relaxed (-0.779, -1.659, -2.566); force (1.193, -0.040, -0.830); work (0.079)

Sum of the work: 5.074 eV. Energy above the relaxed shape: 5.365 eV